Calculated isomers (gas phase, 298.15 K, machine-learned potential, ±0.3 kcal/mol)

C7H7NO3S

{"isomer": "CC(=O)Cc1ccc([N+](=O)[O-])s1", "delta_h_relative_to_the_lowest_isomer_listed_kcal_per_mol": 96.2}
{"isomer": "CSc1cccnc1C(=O)OO", "delta_h_relative_to_the_lowest_isomer_listed_kcal_per_mol": 86.1}
{"isomer": "CC(=O)Nc1cscc1C(=O)O", "delta_h_relative_to_the_lowest_isomer_listed_kcal_per_mol": 0.0}
{"isomer": "C#CCc1cc(S(C)(=O)=O)no1", "delta_h_relative_to_the_lowest_isomer_listed_kcal_per_mol": 114.4}
{"isomer": "CC#Cc1cc(S(C)(=O)=O)no1", "delta_h_relative_to_the_lowest_isomer_listed_kcal_per_mol": 110.2}
{"isomer": "COC(=O)c1cc(/C=N/O)cs1", "delta_h_relative_to_the_lowest_isomer_listed_kcal_per_mol": 61.6}
{"isomer": "CC(=O)Oc1nc(C(C)=O)cs1", "delta_h_relative_to_the_lowest_isomer_listed_kcal_per_mol": 24.3}
{"isomer": "CS(=O)(=O)c1ccc(C=O)nc1", "delta_h_relative_to_the_lowest_isomer_listed_kcal_per_mol": 45.5}

C21H26N2O

{"isomer": "O=C(N[C@H]1CCC[C@@H]2CCCCC[C@H]21)c1cccc2ccncc12", "delta_h_relative_to_the_lowest_isomer_listed_kcal_per_mol": 0.3}
{"isomer": "O=C(N[C@H]1CCC[C@H]2CCCCC[C@H]21)c1cccc2ccncc12", "delta_h_relative_to_the_lowest_isomer_listed_kcal_per_mol": 0.1}
{"isomer": "O=C(N[C@H]1CCC[C@@H]2CCCCC[C@@H]21)c1cccc2ccncc12", "delta_h_relative_to_the_lowest_isomer_listed_kcal_per_mol": 0.6}
{"isomer": "O=C(N[C@H]1CCC[C@H]2CCCCC[C@@H]21)c1cccc2ccncc12", "delta_h_relative_to_the_lowest_isomer_listed_kcal_per_mol": 0.0}

C11H18F2N5PS

{"isomer": "CP(C)c1nncnc1CN[C@H]1CSCN[C@H]1C(F)F", "delta_h_relative_to_the_lowest_isomer_listed_kcal_per_mol": 0.6}
{"isomer": "CP(C)c1nncnc1CN[C@H]1CSCN[C@@H]1C(F)F", "delta_h_relative_to_the_lowest_isomer_listed_kcal_per_mol": 0.0}